**Conformers (calculated, isolated molecules, atoms numbered as in the SMILES, hydrogens last, machine-learned potential, ±0.1 kcal/mol)**

COCO/C=C/OC(C)=O:

conformer: shape, relative energy (kcal/mol)
1: C1-O2-C3-O4 64°; O2-C3-O4-C5 70°; C3-O4-C5-C6 -11°; C5-C6-O7-C8 -174°; C6-O7-C8-C9 -178°, 0.00
2: C1-O2-C3-O4 65°; O2-C3-O4-C5 64°; C3-O4-C5-C6 -159°; C5-C6-O7-C8 178°; C6-O7-C8-C9 179°, 0.49
3: C1-O2-C3-O4 -66°; O2-C3-O4-C5 -67°; C3-O4-C5-C6 -162°; C5-C6-O7-C8 -177°; C6-O7-C8-C9 179°, 0.61
4: C1-O2-C3-O4 69°; O2-C3-O4-C5 -179°; C3-O4-C5-C6 -1°; C5-C6-O7-C8 -177°; C6-O7-C8-C9 -179°, 1.50

COCO/C=C\OC(C)=O:

1: C1-O2-C3-O4 65°; O2-C3-O4-C5 65°; C3-O4-C5-C6 -171°; C5-C6-O7-C8 179°; C6-O7-C8-C9 180°, 0.00
2: C1-O2-C3-O4 65°; O2-C3-O4-C5 62°; C3-O4-C5-C6 9°; C5-C6-O7-C8 -128°; C6-O7-C8-C9 175°, 1.49
3: C1-O2-C3-O4 65°; O2-C3-O4-C5 63°; C3-O4-C5-C6 14°; C5-C6-O7-C8 -166°; C6-O7-C8-C9 179°, 1.57
4: C1-O2-C3-O4 -68°; O2-C3-O4-C5 -66°; C3-O4-C5-C6 -144°; C5-C6-O7-C8 63°; C6-O7-C8-C9 -177°, 2.11
5: C1-O2-C3-O4 68°; O2-C3-O4-C5 179°; C3-O4-C5-C6 169°; C5-C6-O7-C8 175°; C6-O7-C8-C9 178°, 2.94

C[S@](=O)[N@]1C[C@H]1O:

1: C1-S2-N4-C5 155°; C5-C6-O7-H14 40°, 0.00
2: C1-S2-N4-C5 154°; C5-C6-O7-H14 154°, 1.02
3: C1-S2-N4-C5 155°; C5-C6-O7-H14 -97°, 1.74

C[S@](=O)[N@@]1C[C@H]1O:

1: C1-S2-N4-C5 86°; C5-C6-O7-H14 32°; hydrogen bond O7-H···O3 2.01 Å, 0.00
2: C1-S2-N4-C5 110°; C5-C6-O7-H14 155°, 4.43